**Bird cut from silicon carbide, C20H44Si20, heated, 1.5 ps at each temperature, computed**

temperature (K)	bonds left from before heating	pieces	outcome
300	100%	1	holds its shape
700	100%	1	holds its shape
1100	100%	1	holds its shape
1600	100%	1	holds its shape
2200	98%	1	holds its shape

* * *

**Cactus cut from calcium oxide, Ca20O20, heated, 1.5 ps at each temperature**

temperature (K),bonds left from before heating,pieces,outcome
300,100%,1,bends but holds
700,99%,1,bends but holds
1100,84%,1,rearranges
1600,81%,1,rearranges
2200,76%,1,rearranges

Relaxed (Å):
Ca (-2.11, 0.94, 8.04); O (0.58, -1.99, 5.27); Ca (-0.35, -1.58, 7.08); O (-1.59, -0.97, 9.13); Ca (-2.38, -0.86, 11.07); O (-0.96, 0.43, 6.40); O (-1.14, 0.41, -1.61); Ca (-0.87, 1.52, 0.23); O (-0.12, 0.84, 2.26); Ca (0.17, 0.02, 4.30); O (1.65, -0.56, 7.88); Ca (0.43, -0.11, 9.78); O (-0.77, 0.33, 11.82); O (-0.18, 3.58, 0.81); Ca (0.25, 2.96, 2.88); O (0.99, 2.41, 4.96); Ca (0.88, 1.70, 7.00); O (-0.39, 2.01, 9.13); Ca (-1.30, 2.43, 11.13); Ca (0.74, 0.20, -2.13); O (1.54, 1.29, -0.50); Ca (2.06, 0.48, 1.58); O (2.56, -0.02, 3.92); Ca (2.62, -1.50, 5.71); O (2.20, 0.85, 10.82); Ca (1.13, 1.19, 12.65); Ca (1.81, 3.34, 0.18); O (2.45, 2.69, 2.16); Ca (3.02, 2.17, 4.20); O (2.79, 2.45, 8.15); Ca (1.65, 2.92, 10.00); O (0.53, 3.09, 11.93); O (4.16, -0.63, 1.44); Ca (4.70, -0.35, 3.64); O (5.42, 0.82, 8.20); Ca (3.43, 0.37, 8.98); O (5.06, 1.51, 5.21); Ca (4.75, 2.55, 7.16); O (4.86, -1.58, 5.43); Ca (6.05, -0.17, 6.43)

* * *

**Fish cut from diamond, C43H52, heated, 1.5 ps at each temperature**

temperature (K): 300, 700, 1100, 1600, 2200
bonds left from before heating: 100%, 100%, 100%, 100%, 100%
pieces: 1, 1, 1, 1, 1
outcome: holds its shape, holds its shape, holds its shape, holds its shape, holds its shape

* * *

**Letter cut from silicon, H30Si19, heated, 1.5 ps at each temperature**

| temperature (K) | bonds left from before heating | pieces | outcome |
| --- | --- | --- | --- |
| 300 | 100% | 1 | holds its shape |
| 700 | 100% | 1 | holds its shape |
| 1100 | 100% | 1 | bends but holds |
| 1600 | 100% | 1 | bends but holds |
| 2200 | 100% | 1 | holds its shape |

Relaxed (Å):
Si (-1.31, -1.10, 1.28); Si (-1.64, -2.16, 7.19); Si (-0.12, -2.55, 2.67); Si (0.39, -3.17, 7.73); Si (0.07, 0.66, 0.60); Si (-1.04, -0.49, 5.67); Si (1.11, 0.32, 9.56); Si (0.78, -1.38, 4.48); Si (1.86, -1.80, 8.96); Si (0.84, 1.80, 2.48); Si (2.92, 1.63, 10.21); Si (1.83, -2.95, 5.88); Si (2.77, -2.80, 10.86); Si (2.16, 0.34, 3.74); Si (4.00, 0.60, 12.00); Si (3.48, -2.02, 7.26); Si (4.67, -1.55, 11.39); Si (3.15, 1.35, 5.60); Si (4.67, -0.17, 6.48); H (-1.85, -1.82, 0.11); H (-2.46, -0.53, 2.04); H (-2.53, -3.13, 6.50); H (-2.35, -1.63, 8.38); H (0.97, -3.18, 1.90); H (-1.01, -3.62, 3.18); H (0.25, -4.53, 8.31); H (1.24, 0.10, -0.12); H (-0.66, 1.56, -0.31); H (-0.64, 0.75, 6.37); H (-2.15, -0.17, 4.74); H (0.35, 0.96, 8.45); H (0.18, 0.16, 10.71); H (-0.31, 2.21, 3.32); H (1.60, 3.01, 2.10); H (2.47, 3.00, 10.58); H (3.86, 1.75, 9.07); H (2.21, -4.15, 5.08); H (3.13, -4.20, 10.54); H (1.82, -2.80, 11.99); H (3.23, -0.22, 2.87); H (5.17, 1.41, 12.44); H (3.05, 0.51, 13.13); H (4.42, -3.08, 7.71); H (5.46, -2.18, 12.47); H (5.51, -1.47, 10.18); H (2.09, 1.66, 6.59); H (3.81, 2.62, 5.21); H (5.50, 0.41, 7.57); H (5.58, -0.60, 5.39)

* * *

**Rocket cut from lithium fluoride, Li21F21, heated, 1.5 ps at each temperature**

temperature (K): 300, 700, 1100, 1600, 2200
bonds left from before heating: 88%, 78%, 76%, 42%, 24%
pieces: 1, 1, 1, 1, 1
outcome: bends but holds, rearranges, rearranges, loses its order, loses its order and draws into a ball

* * *

**Tree cut from potassium bromide, K15Br15**

Root-mean-square spreads of the atoms along three axes (Å): as cut 4.6 × 2.6 × 2.5, relaxed 4.6 × 2.4 × 1.8

Energy released: 9.8 eV, ±2%